Calculated reaction enthalpies from bond strengths (isolated molecules, 298.15 K, bond dissociation enthalpies in kJ/mol, from a machine-learned potential, ±3 kJ/mol)

CC(=O)Nc1cccc(C(C)(C)C)c1 + hydrogen bromide (Br) -> CC(C)(C)c1cccc(NC(=O)CBr)c1 + hydrogen ([H][H])
Broken: C-H in CC(=O)Nc1cccc(C(C)(C)C)c1 409.3, Br-H in hydrogen bromide (Br) 364.7
Formed: C-Br in CC(C)(C)c1cccc(NC(=O)CBr)c1 275.7, H-H in hydrogen ([H][H]) 435.4
ΔH = 774.0 - 711.1 = 62.9 kJ/mol